**Computed heats of reaction (gas phase, 298.15 K, ±3 kJ/mol)**

reaction	type	reaction enthalpy (kJ/mol)	ΔG (kJ/mol)
OC1C=CC(c2cccs2)C=C1 + chlorine (ClCl) ⇌ OC1(Cl)C=CC(c2cccs2)C=C1 + hydrogen chloride (Cl)	chlorination of a saturated carbon	-139	-136
OC1C=CC(c2cccs2)C=C1 + hydrogen chloride (Cl) ⇌ OC1C=CC(c2cccs2)CC1Cl	addition of hydrogen chloride to the C=C bond	-64	-18
OC1C=CCC=C1 + chlorine (ClCl) ⇌ OC1(Cl)C=CCC=C1 + hydrogen chloride (Cl)	chlorination of a saturated carbon	-141	-139
OC1C=CCC=C1 + hydrogen bromide (Br) ⇌ OC1C=CCCC1Br	addition of hydrogen bromide to the C=C bond	-72	-25
OCC1C=CC(F)C=C1 + hydrogen bromide (Br) ⇌ OCC1C=CC(F)C(Br)C1	addition of hydrogen bromide to the C=C bond	-66	-20
OCC1C=CC(F)C=C1 + hydrogen ([H][H]) ⇌ OCC1C=CC(F)CC1	hydrogenation of the C=C bond	-118	-80
SC1C=CC(c2cccs2)C=C1 + chlorine (ClCl) ⇌ SC1C=CC(c2cc(Cl)cs2)C=C1 + hydrogen chloride (Cl)	chlorination of the aromatic ring	-116	-114
SC1C=CC(c2cccs2)C=C1 + nitric acid (O[N+](=O)[O-]) ⇌ O=[N+]([O-])c1ccsc1C1C=CC(S)C=C1 + water (O)	nitration of the aromatic ring with nitric acid	-122	-114
[SiH3]C1C=CCC=C1 + bromine (BrBr) ⇌ [SiH3]C1C=CCC(Br)C1Br	addition of bromine to the C=C bond	-114	-64
[SiH3]C1C=CCC=C1 + hydrogen ([H][H]) ⇌ [SiH3]C1C=CCCC1	hydrogenation of the C=C bond	-106	-68
C1=CC(C2CCC2)C=CN1 + hydrogen chloride (Cl) ⇌ ClC1CC(C2CCC2)C=CN1	addition of hydrogen chloride to the C=C bond	-59	-12
C1=CC(C2CCC2)C=CN1 + water (O) ⇌ OC1CC(C2CCC2)C=CN1	addition of water to the C=C bond	-40	9